## Conformers, calculated (isolated molecules, atoms numbered as in the SMILES, hydrogens last, ±0.4 kJ/mol)

### O=C(O)[C@H]1C[C@@H]1/C=C\CCl

| conformer | shape | ΔE (kJ/mol) |
| --- | --- | --- |
| 1 | O1-C2-O3-H11 0°; O1-C2-C4-C5 -33°; C5-C6-C7-C8 47°; C7-C8-C9-Cl10 -110° | 0.0 |
| 2 | O1-C2-O3-H11 1°; O1-C2-C4-C5 -31°; C5-C6-C7-C8 -119°; C7-C8-C9-Cl10 109° | 0.7 |
| 3 | O1-C2-O3-H11 0°; O1-C2-C4-C5 149°; C5-C6-C7-C8 150°; C7-C8-C9-Cl10 -104° | 1.3 |
| 4 | O1-C2-O3-H11 0°; O1-C2-C4-C5 147°; C5-C6-C7-C8 48°; C7-C8-C9-Cl10 -110° | 4.7 |

### CS(=O)(=O)/C=N/O

| conformer | shape | ΔE (kJ/mol) |
| --- | --- | --- |
| 1 | C1-S2-C5-N6 0°; C5-N6-O7-H12 -180° | 0.0 |
| 2 | C1-S2-C5-N6 91°; C5-N6-O7-H12 -178° | 7.6 |

### CN[C@H]1CCS[C@H](Cn2cnc(C)n2)CCN1

| conformer | shape | ΔE (kJ/mol) |
| --- | --- | --- |
| 1 | C1-N2-C3-C4 162°; S6-C7-C8-N9 179°; C7-C8-N9-C10 117° | 0.0 |
| 2 | C1-N2-C3-C4 163°; S6-C7-C8-N9 -66°; C7-C8-N9-C10 89° | 3.1 |
| 3 | C1-N2-C3-C4 72°; S6-C7-C8-N9 179°; C7-C8-N9-C10 116° | 7.6 |
| 4 | C1-N2-C3-C4 155°; S6-C7-C8-N9 171°; C7-C8-N9-C10 112° | 11.8 |
| 5 | C1-N2-C3-C4 156°; S6-C7-C8-N9 169°; C7-C8-N9-C10 -86° | 12.5 |

### CC(C)NN[C@]12O[C@@]1(Cl)NCN2C(N)=O

| conformer | shape | ΔE (kJ/mol) |
| --- | --- | --- |
| 1 | C1-C2-N4-N5 74°; C2-N4-N5-C6 96°; N4-N5-C6-O7 141°; C11-N12-C13-N14 160°; N12-C13-N14-H28 5° | 0.0 |
| 2 | C1-C2-N4-N5 -166°; C2-N4-N5-C6 -177°; N4-N5-C6-O7 -55°; C11-N12-C13-N14 166°; N12-C13-N14-H28 -23° | 0.8 |
| 3 | C1-C2-N4-N5 70°; C2-N4-N5-C6 -175°; N4-N5-C6-O7 -56°; C11-N12-C13-N14 165°; N12-C13-N14-H28 -22° | 5.7 |
| 4 | C1-C2-N4-N5 -178°; C2-N4-N5-C6 153°; N4-N5-C6-O7 145°; C11-N12-C13-N14 166°; N12-C13-N14-H28 -172° | 7.7 |
| 5 | C1-C2-N4-N5 170°; C2-N4-N5-C6 171°; N4-N5-C6-O7 143°; C11-N12-C13-N14 159°; N12-C13-N14-H28 168° | 8.8 |

### COCCC(=O)O/N=C/c1cccs1

| conformer | shape | ΔE (kJ/mol) |
| --- | --- | --- |
| 1 | C1-O2-C3-C4 171°; O2-C3-C4-C5 -71°; C3-C4-C5-O6 -39°; C4-C5-O7-N8 174°; C5-O7-N8-C9 169° | 0.0 |
| 2 | C1-O2-C3-C4 180°; O2-C3-C4-C5 -180°; C3-C4-C5-O6 -3°; C4-C5-O7-N8 179°; C5-O7-N8-C9 178° | 0.5 |
| 3 | C1-O2-C3-C4 172°; O2-C3-C4-C5 -69°; C3-C4-C5-O6 -41°; C4-C5-O7-N8 177°; C5-O7-N8-C9 176° | 4.6 |
| 4 | C1-O2-C3-C4 180°; O2-C3-C4-C5 180°; C3-C4-C5-O6 0°; C4-C5-O7-N8 180°; C5-O7-N8-C9 180° | 5.2 |
| 5 | C1-O2-C3-C4 81°; O2-C3-C4-C5 -178°; C3-C4-C5-O6 -99°; C4-C5-O7-N8 3°; C5-O7-N8-C9 179° | 5.9 |

### COCCC(=O)O/N=C\c1cccs1

| conformer | shape | ΔE (kJ/mol) |
| --- | --- | --- |
| 1 | C1-O2-C3-C4 -180°; O2-C3-C4-C5 -179°; C3-C4-C5-O6 0°; C4-C5-O7-N8 0°; C5-O7-N8-C9 -180° | 0.0 |
| 2 | C1-O2-C3-C4 -170°; O2-C3-C4-C5 70°; C3-C4-C5-O6 29°; C4-C5-O7-N8 -179°; C5-O7-N8-C9 174° | 1.3 |
| 3 | C1-O2-C3-C4 73°; O2-C3-C4-C5 62°; C3-C4-C5-O6 58°; C4-C5-O7-N8 -178°; C5-O7-N8-C9 -173° | 6.0 |
| 4 | C1-O2-C3-C4 -170°; O2-C3-C4-C5 75°; C3-C4-C5-O6 12°; C4-C5-O7-N8 -3°; C5-O7-N8-C9 -179° | 6.2 |
| 5 | C1-O2-C3-C4 176°; O2-C3-C4-C5 -65°; C3-C4-C5-O6 -74°; C4-C5-O7-N8 174°; C5-O7-N8-C9 150° | 6.8 |